**Proton affinities of COC(=O)C(CP(C)C)=NO, calculated (gas phase, 298.15 K, machine-learned potential, ±2 kJ/mol)**

ion formed: atom; proton affinity (kJ/mol)
COC(=O)C(C[PH+](C)C)=NO: P; 962
COC(=O)C(CP(C)C)=[NH+]O: N; 889
COC(=[OH+])C(CP(C)C)=NO: O; 864
C[OH+]C(=O)C(CP(C)C)=NO: O; 785